Calculated bonds broken and formed (isolated molecules, 298.15 K, bond dissociation enthalpies in kcal/mol, from a machine-learned potential, ±0.5 kcal/mol):

CC(C)CC=C=O + ammonia (N) -> NCC=C=O + propane (CCC); broken C-C in CC(C)CC=C=O 76.9, N-H in ammonia (N) 107.2; formed C-N in NCC=C=O 74.7, C-H in propane (CCC) 98.4; ΔH 184.1 - 173.1 = 11.0 kcal/mol

CC(N)=C=O + hydrogen chloride (Cl) -> CC(Cl)=C=O + ammonia (N); broken C-N in CC(N)=C=O 82.3, Cl-H in hydrogen chloride (Cl) 103.0; formed C-Cl in CC(Cl)=C=O 77.6, N-H in ammonia (N) 107.2; ΔH 185.3 - 184.8 = 0.5 kcal/mol

CCC(=C=O)C[N+](=O)[O-] + hydrogen peroxide (OO) -> ethanol (CCO) + O=C=C(O)C[N+](=O)[O-]; broken C-C in CCC(=C=O)C[N+](=O)[O-] 90.9, O-O in hydrogen peroxide (OO) 50.1; formed C-O in ethanol (CCO) 93.9, C-O in O=C=C(O)C[N+](=O)[O-] 90.6; ΔH 141.0 - 184.5 = -43.5 kcal/mol

CCC(C)=C=O + hydrogen peroxide (OO) -> CC(=C=O)CCO + water (O); broken C-H in CCC(C)=C=O 101.8, O-O in hydrogen peroxide (OO) 50.1; formed C-O in CC(=C=O)CCO 95.3, H-O in water (O) 118.6; ΔH 151.9 - 213.9 = -62.0 kcal/mol